Computed enthalpies of isomers (isolated molecules, 298.15 K):

C14H18N4O4Si (±0.3 kcal/mol):

isomer: enthalpy above the lowest of these (kcal/mol)
C[Si](C)(C)n1cc(/C=N\O)c(C(=O)Oc2cccc(NO)c2)n1: 0.0
C[Si](C)(C)n1cc(/C=N/O)c(C(=O)Oc2cccc(NO)c2)n1: 1.0

C12H15NO3 (±0.7 kcal/mol):

CC(C)c1cccc(NC(=O)CC(=O)O)c1: 0.0
CCc1cccc(NC(=O)CC(=O)OC)c1: 10.8

C8H15NO2 (±0.5 kcal/mol):

CC(=O)O[C@H]1CCCC[C@@H]1N: 0.0
CC[C@H]1C[C@@H](C(N)=O)CCO1: 4.4
CC(C)(C)/C(O)=C/C(=O)CN: 13.8
O=C(O)[C@H]1CCCCCNC1: 14.3
CC[C@H]1CN(C(C)=O)CCO1: 14.9
C=C(C)[C@H](CN)COC(C)=O: 22.1
CC(=O)CC[C@H](CN)[C@H]1CO1: 45.6
CC[C@H]1CCN(OC)C(=O)C1: 48.6
CON1CCC(C(C)=O)CC1: 57.9
CC[C@@H]1CC[C@@H]([N+](=O)[O-])CC1: 65.0
COC/C=C/[C@H](C=O)N(C)C: 65.0
C=C[C@H](N)OC/C=C/COC: 69.1

C7H13NS (±0.19 kcal/mol):

CN(/C=C/S)CC1CC1: 0.0
CN(/C=C\S)CC1CC1: 2.5

C4H6N10 (±0.2 kcal/mol):

CN(/C=N/c1nnn[nH]1)c1nnn[nH]1: 0.0
CN(/C=N\c1nnn[nH]1)c1nnn[nH]1: 11.6

C8H14 (±0.18 kcal/mol):

C=CC[C@H]1C[C@@H]1CC: 0.0
C=CC[C@H]1C[C@H]1CC: 1.4

C6H10F3OP (±0.2 kcal/mol):

C[P@](CO)[C@@]1(F)C[C@H]1C(F)F: 0.0
C[P@](CO)[C@]1(F)C[C@@H]1C(F)F: 0.0
C[P@](CO)[C@]1(F)C[C@H]1C(F)F: 0.3
C[P@](CO)[C@@]1(F)C[C@@H]1C(F)F: 0.4

C13H11ClO3S (±0.8 kcal/mol):

O=C(OCc1ccc(Cl)cc1)OCc1cccs1: 0.0
O=S(=O)(OCc1ccc(Cl)cc1)c1ccccc1: 7.1